**Conformers (computed, gas phase, atoms numbered as in the SMILES, hydrogens last, ±0.1 kcal/mol)**

**C[C@@H]1CO[C@@H]2N[C@H]([N+](=O)[O-])C[C@@H](C)[C@@H]2C1**

{"conformer": "1", "shape": "N6-C7-N8-O9 -134°", "delta_e_kcal_per_mol": 0.00}
{"conformer": "2", "shape": "N6-C7-N8-O9 -12°", "delta_e_kcal_per_mol": 1.17}
{"conformer": "3", "shape": "N6-C7-N8-O9 68°", "delta_e_kcal_per_mol": 6.28}
{"conformer": "4", "shape": "N6-C7-N8-O9 -18°", "delta_e_kcal_per_mol": 6.60}
{"conformer": "5", "shape": "N6-C7-N8-O9 -38°", "delta_e_kcal_per_mol": 7.15}

**C[C@@H]1CO[C@H]2N[C@@H]([N+](=O)[O-])C[C@H](C)[C@@H]2C1**

{"conformer": "1", "shape": "N6-C7-N8-O9 134°; C1 on C2 equatorial; N6 on C5 equatorial; C12 on C14 equatorial; O4 on C5 equatorial; N8 on C7 equatorial; C13 on C12 axial; C15 on C14 equatorial", "delta_e_kcal_per_mol": 0.00}
{"conformer": "2", "shape": "N6-C7-N8-O9 117°", "delta_e_kcal_per_mol": 5.14}
{"conformer": "3", "shape": "N6-C7-N8-O9 132°", "delta_e_kcal_per_mol": 5.26}
{"conformer": "4", "shape": "N6-C7-N8-O9 -18°", "delta_e_kcal_per_mol": 5.61}

**C[C@@H]1CO[C@@H]2OCS[C@H]2C[C@H](/N=C/c2ccccc2)C1**

{"conformer": "1", "shape": "C10-C11-N12-C13 113°; N12-C13-C14-C15 -179°", "delta_e_kcal_per_mol": 0.00}
{"conformer": "2", "shape": "C10-C11-N12-C13 126°; N12-C13-C14-C15 0°", "delta_e_kcal_per_mol": 2.38}
{"conformer": "3", "shape": "C10-C11-N12-C13 -92°; N12-C13-C14-C15 -178°", "delta_e_kcal_per_mol": 3.26}

**C[C@@H]1CO[C@@H]2OCS[C@H]2C[C@H](/N=C\c2ccccc2)C1**

{"conformer": "1", "shape": "C10-C11-N12-C13 113°; N12-C13-C14-C15 133°", "delta_e_kcal_per_mol": 0.00}
{"conformer": "2", "shape": "C10-C11-N12-C13 95°; N12-C13-C14-C15 63°", "delta_e_kcal_per_mol": 0.55}
{"conformer": "3", "shape": "C10-C11-N12-C13 95°; N12-C13-C14-C15 67°", "delta_e_kcal_per_mol": 0.57}
{"conformer": "4", "shape": "C10-C11-N12-C13 103°; N12-C13-C14-C15 -86°", "delta_e_kcal_per_mol": 0.70}
{"conformer": "5", "shape": "C10-C11-N12-C13 155°; N12-C13-C14-C15 113°", "delta_e_kcal_per_mol": 0.95}

**C[C@@H]1CO[C@H]2OCS[C@@H]2C[C@@H](/N=C\c2ccccc2)C1**

{"conformer": "1", "shape": "C10-C11-N12-C13 -116°; N12-C13-C14-C15 54°", "delta_e_kcal_per_mol": 0.00}
{"conformer": "2", "shape": "C10-C11-N12-C13 -122°; N12-C13-C14-C15 136°", "delta_e_kcal_per_mol": 0.28}
{"conformer": "3", "shape": "C10-C11-N12-C13 -146°; N12-C13-C14-C15 66°", "delta_e_kcal_per_mol": 0.58}
{"conformer": "4", "shape": "C10-C11-N12-C13 -140°; N12-C13-C14-C15 -112°", "delta_e_kcal_per_mol": 1.40}

**C[C@@H]1CO[C@H]2OCS[C@@H]2C[C@H](/N=C/c2ccccc2)C1**

{"conformer": "1", "shape": "C10-C11-N12-C13 117°; N12-C13-C14-C15 178°", "delta_e_kcal_per_mol": 0.00}
{"conformer": "2", "shape": "C10-C11-N12-C13 120°; N12-C13-C14-C15 -179°", "delta_e_kcal_per_mol": 0.00}
{"conformer": "3", "shape": "C10-C11-N12-C13 111°; N12-C13-C14-C15 180°", "delta_e_kcal_per_mol": 1.00}